## Calculated proton affinities of CCCC#CCC(C)=O (gas phase, 298.15 K, from a machine-learned potential, ±0.5 kcal/mol)

ion formed: atom; proton affinity (kcal/mol)
CCCC#CCC(C)=[OH+]: O; 203.9